## Reaction enthalpies from bond strengths (calculated, gas phase, 298.15 K, bond dissociation enthalpies in kcal/mol, ±0.5 kcal/mol)

NS(=O)(=O)CC1CCC1 + S (hydrogen sulfide) -> SC1CCC1 (mercaptocyclobutane) + CS(N)(=O)=O; broken C-C in NS(=O)(=O)CC1CCC1 93.9, S-H in S (hydrogen sulfide) 90.9; formed C-S in SC1CCC1 (mercaptocyclobutane) 76.6, C-H in CS(N)(=O)=O 104.5; ΔH 184.8 - 181.1 = 3.7 kcal/mol

Cc1ccc(C(C)C)s1 + S (hydrogen sulfide) -> CC(C)c1ccc(S)s1 + C (methane); broken C-C in Cc1ccc(C(C)C)s1 107.9, S-H in S (hydrogen sulfide) 90.9; formed C-S in CC(C)c1ccc(S)s1 91.9, C-H in C (methane) 104.7; ΔH 198.8 - 196.6 = 2.2 kcal/mol